Bond dissociation enthalpies (calculated, gas phase, 298.15 K, some bonds left out, ±0.5 kcal/mol):

CCCC(=O)CC(O)c1ccc([N+](=O)[O-])cc1:

bond: radicals formed; bond dissociation enthalpy (kcal/mol)
C-C: [CH2]C(=O)CCC + O=[N+]([O-])c1ccc([CH]O)cc1; 70.2
C-H: CCCC(=O)C[C](O)c1ccc([N+](=O)[O-])cc1 + hydrogen atom ([H]); 80.9
C-C: ethyl radical ([CH2]C) + [CH2]C(=O)CC(O)c1ccc([N+](=O)[O-])cc1; 83.6
C-C: [CH2]CC + O=[C]CC(O)c1ccc([N+](=O)[O-])cc1; 86.1
C-O: CCCC(=O)C[CH]c1ccc([N+](=O)[O-])cc1 + hydroxyl radical ([OH]); 86.6
C-C: CCC[C]=O + [CH2]C(O)c1ccc([N+](=O)[O-])cc1; 87.5
C-C: methyl radical ([CH3]) + [CH2]CC(=O)CC(O)c1ccc([N+](=O)[O-])cc1; 89.8
C-H: CC[CH]C(=O)CC(O)c1ccc([N+](=O)[O-])cc1 + hydrogen atom ([H]); 91.6
C-H: CCCC(=O)[CH]C(O)c1ccc([N+](=O)[O-])cc1 + hydrogen atom ([H]); 95.1
C-H: C[CH]CC(=O)CC(O)c1ccc([N+](=O)[O-])cc1 + hydrogen atom ([H]); 99.0
C-C: CCCC(=O)C[CH]O + O=[N+]([O-])c1cc[c]cc1; 99.9
C-H: [CH2]CCC(=O)CC(O)c1ccc([N+](=O)[O-])cc1 + hydrogen atom ([H]); 101.6
O-H: CCCC(=O)CC([O])c1ccc([N+](=O)[O-])cc1 + hydrogen atom ([H]); 108.7
C-H: CCCC(=O)CC(O)c1[c]cc([N+](=O)[O-])cc1 + hydrogen atom ([H]); 112.8
C-H: CCCC(=O)CC(O)c1c[c]c([N+](=O)[O-])cc1 + hydrogen atom ([H]); 115.5

CN(C)CC(=O)CC(O)O:

C-N: C[N]C + [CH2]C(=O)CC(O)O; 73.6
C-H: CN(C)[CH]C(=O)CC(O)O + hydrogen atom ([H]); 76.8
C-C: [CH2]N(C)C + O=[C]CC(O)O; 77.3
C-N: methyl radical ([CH3]) + C[N]CC(=O)CC(O)O; 79.3
C-C: CN(C)C[C]=O + [CH2]C(O)O; 86.1
C-C: [CH2]C(=O)CN(C)C + O[CH]O; 87.4
C-H: [CH2]N(C)CC(=O)CC(O)O + hydrogen atom ([H]); 93.9
C-H: CN(C)CC(=O)C[C](O)O + hydrogen atom ([H]); 94.4
C-H: CN(C)CC(=O)[CH]C(O)O + hydrogen atom ([H]); 95.2
C-O: CN(C)CC(=O)C[CH]O + hydroxyl radical ([OH]); 98.5
O-H: CN(C)CC(=O)CC([O])O + hydrogen atom ([H]); 107.1

COC(=O)C(O)CC(=O)CCC(C)=O:

C-C: COC(=O)[CH]O + [CH2]C(=O)CCC(C)=O; 71.7
C-C: [CH2]C(=O)CC(O)C(=O)OC + [CH2]C(C)=O; 81.3
C-H: COC(=O)[C](O)CC(=O)CCC(C)=O + hydrogen atom ([H]); 84.7
C-C: [CH2]CC(=O)CC(O)C(=O)OC + acetyl radical (C[C]=O); 86.0
C-C: COC(=O)C(O)CC(=O)CC[C]=O + methyl radical ([CH3]); 86.1
C-C: [CH2]C(O)C(=O)OC + CC(=O)CC[C]=O; 87.6
C-C: COC(=O)C(O)C[C]=O + [CH2]CC(C)=O; 87.7
C-O: methyl radical ([CH3]) + CC(=O)CCC(=O)CC(O)C([O])=O; 89.1
C-C: CO[C]=O + CC(=O)CCC(=O)C[CH]O; 89.7
C-O: COC(=O)[CH]CC(=O)CCC(C)=O + hydroxyl radical ([OH]); 91.0
C-H: COC(=O)C(O)CC(=O)[CH]CC(C)=O + hydrogen atom ([H]); 93.9
C-H: COC(=O)C(O)CC(=O)C[CH]C(C)=O + hydrogen atom ([H]); 94.4
C-H: COC(=O)C(O)[CH]C(=O)CCC(C)=O + hydrogen atom ([H]); 95.1
C-H: [CH2]C(=O)CCC(=O)CC(O)C(=O)OC + hydrogen atom ([H]); 96.6
C-H: [CH2]OC(=O)C(O)CC(=O)CCC(C)=O + hydrogen atom ([H]); 100.2
C-O: methoxy radical (C[O]) + CC(=O)CCC(=O)CC(O)[C]=O; 101.2
O-H: COC(=O)C([O])CC(=O)CCC(C)=O + hydrogen atom ([H]); 110.3

COC(=O)C(O)CC(=O)CS:

C-S: [CH2]C(=O)CC(O)C(=O)OC + sulfanyl radical ([SH]); 68.3
C-C: COC(=O)[CH]O + [CH2]C(=O)CS; 70.7
C-C: COC(=O)C(O)C[C]=O + [CH2]S; 78.1
C-H: COC(=O)C(O)CC(=O)[CH]S + hydrogen atom ([H]); 81.3
C-H: COC(=O)[C](O)CC(=O)CS + hydrogen atom ([H]); 84.2
C-C: [CH2]C(O)C(=O)OC + O=[C]CS; 85.8
S-H: COC(=O)C(O)CC(=O)C[S] + hydrogen atom ([H]); 87.4
C-C: CO[C]=O + O=C(CS)C[CH]O; 88.7
C-O: methyl radical ([CH3]) + [O]C(=O)C(O)CC(=O)CS; 89.6
C-O: COC(=O)[CH]CC(=O)CS + hydroxyl radical ([OH]); 90.1
C-H: COC(=O)C(O)[CH]C(=O)CS + hydrogen atom ([H]); 96.2
C-H: [CH2]OC(=O)C(O)CC(=O)CS + hydrogen atom ([H]); 100.4
C-O: methoxy radical (C[O]) + O=[C]C(O)CC(=O)CS; 101.2
O-H: COC(=O)C([O])CC(=O)CS + hydrogen atom ([H]); 109.2

COC(=O)CC(=O)CC(O)c1ccccc1:

C-C: [CH2]C(=O)CC(=O)OC + O[CH]c1ccccc1; 71.1
C-C: [CH2]C(=O)OC + O=[C]CC(O)c1ccccc1; 79.2
C-H: COC(=O)CC(=O)C[C](O)c1ccccc1 + hydrogen atom ([H]); 80.6
C-O: COC(=O)CC(=O)C[CH]c1ccccc1 + hydroxyl radical ([OH]); 84.3
C-C: CO[C]=O + [CH2]C(=O)CC(O)c1ccccc1; 85.7
C-C: COC(=O)C[C]=O + [CH2]C(O)c1ccccc1; 87.9
C-O: methyl radical ([CH3]) + [O]C(=O)CC(=O)CC(O)c1ccccc1; 89.4
C-H: COC(=O)[CH]C(=O)CC(O)c1ccccc1 + hydrogen atom ([H]); 92.4
C-H: COC(=O)CC(=O)[CH]C(O)c1ccccc1 + hydrogen atom ([H]); 94.0
C-C: COC(=O)CC(=O)C[CH]O + phenyl radical ([c]1ccccc1); 98.9
C-H: [CH2]OC(=O)CC(=O)CC(O)c1ccccc1 + hydrogen atom ([H]); 99.3
C-O: methoxy radical (C[O]) + O=[C]CC(=O)CC(O)c1ccccc1; 99.9
O-H: COC(=O)CC(=O)CC([O])c1ccccc1 + hydrogen atom ([H]); 108.9
C-H: COC(=O)CC(=O)CC(O)c1[c]cccc1 + hydrogen atom ([H]); 111.7
C-H: COC(=O)CC(=O)CC(O)c1c[c]ccc1 + hydrogen atom ([H]); 111.8
C-H: COC(=O)CC(=O)CC(O)c1cc[c]cc1 + hydrogen atom ([H]); 112.4

COCC(=O)CC(N)O:

C-O: methoxy radical (C[O]) + [CH2]C(=O)CC(N)O; 78.1
C-C: [CH2]OC + NC(O)C[C]=O; 80.4
C-C: [CH2]C(=O)COC + N[CH]O; 82.6
C-H: CO[CH]C(=O)CC(N)O + hydrogen atom ([H]); 83.4
C-O: methyl radical ([CH3]) + NC(O)CC(=O)C[O]; 83.8
C-C: COC[C]=O + [CH2]C(N)O; 87.0
C-N: COCC(=O)C[CH]O + amino radical ([NH2]); 88.6
C-H: COCC(=O)C[C](N)O + hydrogen atom ([H]); 93.5
C-H: COCC(=O)[CH]C(N)O + hydrogen atom ([H]); 94.1
C-O: COCC(=O)C[CH]N + hydroxyl radical ([OH]); 95.1
C-H: [CH2]OCC(=O)CC(N)O + hydrogen atom ([H]); 97.0
N-H: COCC(=O)CC([NH])O + hydrogen atom ([H]); 102.4
O-H: COCC(=O)CC(N)[O] + hydrogen atom ([H]); 109.2

COCC(=O)CC(O)Br:

C-Br: COCC(=O)C[CH]O + bromine atom ([Br]); 68.8
C-O: methoxy radical (C[O]) + [CH2]C(=O)CC(O)Br; 77.8
C-C: [CH2]OC + O=[C]CC(O)Br; 81.7
C-H: CO[CH]C(=O)CC(O)Br + hydrogen atom ([H]); 82.4
C-C: [CH2]C(=O)COC + O[CH]Br; 83.6
C-C: COC[C]=O + [CH2]C(O)Br; 83.7
C-O: methyl radical ([CH3]) + [O]CC(=O)CC(O)Br; 83.8
C-H: COCC(=O)C[C](O)Br + hydrogen atom ([H]); 96.7
C-H: [CH2]OCC(=O)CC(O)Br + hydrogen atom ([H]); 97.3
C-O: COCC(=O)C[CH]Br + hydroxyl radical ([OH]); 98.5
O-H: COCC(=O)CC([O])Br + hydrogen atom ([H]); 107.6

COCC(=O)CC(O)C#N:

C-C: [CH2]C(=O)COC + N#C[CH]O; 73.3
C-O: methoxy radical (C[O]) + [CH2]C(=O)CC(O)C#N; 78.5
C-C: [CH2]OC + N#CC(O)C[C]=O; 82.0
C-H: CO[CH]C(=O)CC(O)C#N + hydrogen atom ([H]); 82.9
C-O: methyl radical ([CH3]) + N#CC(O)CC(=O)C[O]; 84.5
C-O: COCC(=O)C[CH]C#N + hydroxyl radical ([OH]); 86.0
C-H: COCC(=O)C[C](O)C#N + hydrogen atom ([H]); 86.1
C-C: COC[C]=O + [CH2]C(O)C#N; 87.1
C-H: COCC(=O)[CH]C(O)C#N + hydrogen atom ([H]); 95.3
C-H: [CH2]OCC(=O)CC(O)C#N + hydrogen atom ([H]); 97.4
O-H: COCC(=O)CC([O])C#N + hydrogen atom ([H]); 109.6
C-C: COCC(=O)C[CH]O + [C]#N; 112.5